# Computed reaction enthalpies from bond strengths (isolated molecules, 298.15 K, bond dissociation enthalpies in kJ/mol, ±2 kJ/mol)

NCN1C=CNC=C1 + N (ammonia) → NN (hydrazine) + CN1C=CNC=C1: ΔH 132 kJ/mol
  broken: N-C in NCN1C=CNC=C1 331, N-H in N (ammonia) 449
  formed: N-N in NN (hydrazine) 274, C-H in CN1C=CNC=C1 374

N#Cc1ncccc1N + CCl (chloromethane) → C (methane) + N#Cc1nc(Cl)ccc1N: ΔH -22 kJ/mol
  broken: H-C in N#Cc1ncccc1N 456, C-Cl in CCl (chloromethane) 350
  formed: H-C in C (methane) 438, C-Cl in N#Cc1nc(Cl)ccc1N 390

FC(F)(F)CB[SiH3] + C (methane) → CCB[SiH3] + FC(F)F (fluoroform): ΔH 47 kJ/mol
  broken: C-C in FC(F)(F)CB[SiH3] 387, C-H in C (methane) 438
  formed: C-C in CCB[SiH3] 332, C-H in FC(F)F (fluoroform) 446